# Computed conformers (gas phase, atoms numbered as in the SMILES, hydrogens last, ±0.1 kcal/mol)

## CC(=O)O/C=C/C(=O)C[S@](C)=O

conformer	shape	ΔE (kcal/mol)
1	C1-C2-O4-C5 179°; C2-O4-C5-C6 179°; C5-C6-C7-O8 -8°; C6-C7-C9-S10 69°; C7-C9-S10-C11 48°	0.00
2	C1-C2-O4-C5 174°; C2-O4-C5-C6 171°; C5-C6-C7-O8 -174°; C6-C7-C9-S10 -86°; C7-C9-S10-C11 -174°	0.45
3	C1-C2-O4-C5 178°; C2-O4-C5-C6 177°; C5-C6-C7-O8 -176°; C6-C7-C9-S10 -84°; C7-C9-S10-C11 -72°	0.75
4	C1-C2-O4-C5 180°; C2-O4-C5-C6 179°; C5-C6-C7-O8 0°; C6-C7-C9-S10 -86°; C7-C9-S10-C11 -77°	1.17
5	C1-C2-O4-C5 -179°; C2-O4-C5-C6 -177°; C5-C6-C7-O8 7°; C6-C7-C9-S10 -69°; C7-C9-S10-C11 -177°	1.27

## CC(=O)O/C=C/C(=O)C[SiH3]

conformer	shape	ΔE (kcal/mol)
1	C1-C2-O4-C5 179°; C2-O4-C5-C6 178°; C5-C6-C7-O8 -179°; C6-C7-C9-Si10 -87°	0.00
2	C1-C2-O4-C5 -180°; C2-O4-C5-C6 -180°; C5-C6-C7-O8 180°; C6-C7-C9-Si10 -180°	0.37
3	C1-C2-O4-C5 179°; C2-O4-C5-C6 178°; C5-C6-C7-O8 -2°; C6-C7-C9-Si10 -84°	0.46
4	C1-C2-O4-C5 179°; C2-O4-C5-C6 180°; C5-C6-C7-O8 0°; C6-C7-C9-Si10 180°	1.29

## CC(=O)O/C=C/C(=O)Cc1ccc(Cl)cc1

conformer	shape	ΔE (kcal/mol)
1	C1-C2-O4-C5 180°; C2-O4-C5-C6 -179°; C5-C6-C7-O8 -178°; C6-C7-C9-C10 -77°; C7-C9-C10-C11 -56°	0.00
2	C1-C2-O4-C5 -179°; C2-O4-C5-C6 -178°; C5-C6-C7-O8 3°; C6-C7-C9-C10 -64°; C7-C9-C10-C11 -62°	0.77
3	C1-C2-O4-C5 -180°; C2-O4-C5-C6 179°; C5-C6-C7-O8 0°; C6-C7-C9-C10 -70°; C7-C9-C10-C11 116°	0.77
4	C1-C2-O4-C5 178°; C2-O4-C5-C6 178°; C5-C6-C7-O8 1°; C6-C7-C9-C10 -65°; C7-C9-C10-C11 -59°	0.77
5	C1-C2-O4-C5 180°; C2-O4-C5-C6 -179°; C5-C6-C7-O8 -180°; C6-C7-C9-C10 180°; C7-C9-C10-C11 -88°	1.38

## CC(=O)O/C=C\C(=O)Cc1ccc(Cl)cc1

conformer	shape	ΔE (kcal/mol)
1	C1-C2-O4-C5 -178°; C2-O4-C5-C6 176°; C5-C6-C7-O8 -179°; C6-C7-C9-C10 -74°; C7-C9-C10-C11 -31°	0.00
2	C1-C2-O4-C5 -178°; C2-O4-C5-C6 175°; C5-C6-C7-O8 -178°; C6-C7-C9-C10 -74°; C7-C9-C10-C11 -28°	0.01
3	C1-C2-O4-C5 180°; C2-O4-C5-C6 -180°; C5-C6-C7-O8 -179°; C6-C7-C9-C10 179°; C7-C9-C10-C11 -91°	1.12

## CC(=O)O/C=C/C(=O)Cc1ccccc1

conformer	shape	ΔE (kcal/mol)
1	C1-C2-O4-C5 180°; C2-O4-C5-C6 180°; C5-C6-C7-O8 177°; C6-C7-C9-C10 77°; C7-C9-C10-C11 56°	0.00
2	C1-C2-O4-C5 -180°; C2-O4-C5-C6 180°; C5-C6-C7-O8 -179°; C6-C7-C9-C10 -77°; C7-C9-C10-C11 -57°	0.02
3	C1-C2-O4-C5 179°; C2-O4-C5-C6 -180°; C5-C6-C7-O8 2°; C6-C7-C9-C10 -63°; C7-C9-C10-C11 119°	0.67
4	C1-C2-O4-C5 179°; C2-O4-C5-C6 180°; C5-C6-C7-O8 -3°; C6-C7-C9-C10 59°; C7-C9-C10-C11 -119°	0.69
5	C1-C2-O4-C5 -178°; C2-O4-C5-C6 -176°; C5-C6-C7-O8 -178°; C6-C7-C9-C10 -178°; C7-C9-C10-C11 -88°	1.57

## CC(=O)OCC(=O)/C=C\C(C)(C)C

conformer	shape	ΔE (kcal/mol)
1	C1-C2-O4-C5 172°; C2-O4-C5-C6 -74°; O4-C5-C6-O7 -1°; C5-C6-C8-C9 -172°; C8-C9-C10-C11 176°	0.00
2	C1-C2-O4-C5 171°; C2-O4-C5-C6 -75°; O4-C5-C6-O7 0°; C5-C6-C8-C9 -175°; C8-C9-C10-C11 59°	0.02
3	C1-C2-O4-C5 173°; C2-O4-C5-C6 -73°; O4-C5-C6-O7 -1°; C5-C6-C8-C9 -160°; C8-C9-C10-C11 -71°	0.09
4	C1-C2-O4-C5 180°; C2-O4-C5-C6 -68°; O4-C5-C6-O7 161°; C5-C6-C8-C9 152°; C8-C9-C10-C11 -163°	0.70
5	C1-C2-O4-C5 -176°; C2-O4-C5-C6 72°; O4-C5-C6-O7 -168°; C5-C6-C8-C9 -133°; C8-C9-C10-C11 -119°	1.08